**Electron affinities of radicals, computed (gas phase, 298.15 K, machine-learned potential, ±0.5 kcal/mol)**

| radical | anion | electron affinity (kcal/mol) |
| --- | --- | --- |
| [CH2]C(=O)C=CCC(C)=O | [CH2-]C(=O)C=CCC(C)=O | 54.9 |
| CC(=O)[CH]C=CC(C)=O | CC(=O)C=C[CH-]C(C)=O | 59.9 |
| [CH2]C(=O)CC=CC(C)=O | [CH2-]C(=O)CC=CC(C)=O | 53.7 |
| [CH2]C(=O)C=CCCO | [CH2-]C(=O)C=CCCO | 56.8 |
| CC(=O)C=CCC[O] | CC(=O)C=CCC[O-] | 54.4 |
| [CH2]C(=O)C=CCN | [CH2-]C(=O)C=CCN | 49.0 |
| CC(=O)C=CC[NH] | CC(=O)C=CC[NH-] | 35.0 |
| CC(=O)C=C[O] | CC(=O)C=C[O-] | 66.3 |
| [CH2]C(=O)C=CS(C)(=O)=O | [CH2-]C(=O)C=CS(C)(=O)=O | 63.8 |
| [CH2]S(=O)(=O)C=CC(C)=O | [CH2-]S(=O)(=O)C=CC(C)=O | 64.6 |
| [CH2]C(=O)CC=CC(=O)O | [CH2-]C(=O)CC=CC(=O)O | 52.3 |
| CC(=O)[CH]C=CC(=O)O | CC(=O)[CH-]C=CC(=O)O | 59.6 |
| CC(=O)CC=CC([O])=O | CC(=O)CC=CC(=O)[O-] | 86.7 |
| [CH2]C(=O)CC=CC1CC1 | [CH2-]C(=O)CC=CC1CC1 | 44.4 |
| CC(=O)[CH]C=CC1CC1 | CC(=O)[CH-]C=CC1CC1 | 39.8 |
| [CH2]C(=O)CC=CC1CO1 | [CH2-]C(=O)CC=CC1CO1 | 49.4 |
| CC(=O)[CH]C=CC1CO1 | CC(=O)[CH-]C=CC1CO1 | 47.9 |
| [CH2]C(=O)CC=CCCO | [CH2-]C(=O)CC=CCCO | 56.2 |
| CC(=O)[CH]C=CCCO | CC(=O)[CH-]C=CCCO | 47.2 |
| CC(=O)CC=CCC[O] | CC(=O)CC=CCC[O-] | 53.9 |
| [CH2]C(=O)CC=CCO | [CH2-]C(=O)CC=CCO | 57.3 |
| CC(=O)[CH]C=CCO | CC(=O)[CH-]C=CCO | 48.1 |
| CC(=O)CC=CC[O] | CC(=O)CC=CC[O-] | 51.4 |
| [CH2]C(=O)CC=CF | [CH2-]C(=O)CC=CF | 47.2 |
| CC(=O)[CH]C=CF | CC(=O)[CH-]C=CF | 43.5 |
| [CH2]C(=O)CC=CO | [CH2-]C(=O)CC=CO | 58.9 |
| CC(=O)[CH]C=CO | CC(=O)[CH-]C=CO | 41.8 |
| CC(=O)CC=C[O] | CC(=O)CC=C[O-] | 51.8 |